## Heats of reaction (calculated, isolated molecules, 298.15 K, from a machine-learned potential, ±0.7 kcal/mol)

{"reaction": "N#CCOC(=O)CN + ClCl = N#CCOC(=O)C(N)Cl + Cl", "type": "chlorination of a saturated carbon", "reaction_enthalpy_kcal_per_mol": -30.2, "delta_g_kcal_per_mol": -29.0}
{"reaction": "N#CCOC(=O)CN + C = CC(=O)OCC#N + CN", "type": "exchange of groups with methane", "reaction_enthalpy_kcal_per_mol": 4.1, "delta_g_kcal_per_mol": 2.0}
{"reaction": "N#CCOC(=O)CN + C = C#N + CCOC(=O)CN", "type": "exchange of groups with methane", "reaction_enthalpy_kcal_per_mol": 2.3, "delta_g_kcal_per_mol": 1.8}
{"reaction": "N#CCOC(=O)CN + O = N#CCO + NCC(=O)O", "type": "hydrolysis of the C(=O)-O bond", "reaction_enthalpy_kcal_per_mol": 2.2, "delta_g_kcal_per_mol": 0.8}
{"reaction": "N#CCOC(=O)CN + O = NCC(=O)OCC(N)=O", "type": "addition of water to the C≡N bond", "reaction_enthalpy_kcal_per_mol": -22.2, "delta_g_kcal_per_mol": -11.1}
{"reaction": "N#CCOC(=O)CN + ClCl = N#CC(Cl)OC(=O)CN + Cl", "type": "chlorination of a saturated carbon", "reaction_enthalpy_kcal_per_mol": -24.2, "delta_g_kcal_per_mol": -23.6}
{"reaction": "N#CCOC(=O)CO + C = CC#N + COC(=O)CO", "type": "exchange of groups with methane", "reaction_enthalpy_kcal_per_mol": -3.9, "delta_g_kcal_per_mol": -5.0}
{"reaction": "N#CCOC(=O)CO + ClCl = N#CC(Cl)OC(=O)CO + Cl", "type": "chlorination of a saturated carbon", "reaction_enthalpy_kcal_per_mol": -22.3, "delta_g_kcal_per_mol": -21.9}
{"reaction": "N#CCOC(=O)CO = N#CCOC(=O)C=O + [H][H]", "type": "loss of hydrogen from the alcohol", "reaction_enthalpy_kcal_per_mol": 26.5, "delta_g_kcal_per_mol": 17.9}
{"reaction": "N#CCOC(=O)CO + O = N#CCO + O=C(O)CO", "type": "hydrolysis of the C(=O)-O bond", "reaction_enthalpy_kcal_per_mol": 1.5, "delta_g_kcal_per_mol": 0.3}
{"reaction": "N#CCOC(=O)CO + C = CC(=O)OCC#N + CO", "type": "exchange of groups with methane", "reaction_enthalpy_kcal_per_mol": 4.1, "delta_g_kcal_per_mol": 1.7}
{"reaction": "N#CCOC(=O)CO + O = NC(=O)COC(=O)CO", "type": "addition of water to the C≡N bond", "reaction_enthalpy_kcal_per_mol": -22.7, "delta_g_kcal_per_mol": -11.5}
{"reaction": "N#CCOC(=O)CO + ClCl = N#CCOC(=O)C(O)Cl + Cl", "type": "chlorination of a saturated carbon", "reaction_enthalpy_kcal_per_mol": -29.3, "delta_g_kcal_per_mol": -28.3}
{"reaction": "N#CCOC(=O)COS(=O)(=O)O + ClCl = N#CCOC(=O)C(Cl)OS(=O)(=O)O + Cl", "type": "chlorination of a saturated carbon", "reaction_enthalpy_kcal_per_mol": -22.5, "delta_g_kcal_per_mol": -21.8}
{"reaction": "N#CCOC(=O)COS(=O)(=O)O + C = CCOS(=O)(=O)O + N#CCOC=O", "type": "exchange of groups with methane", "reaction_enthalpy_kcal_per_mol": 7.1, "delta_g_kcal_per_mol": 3.3}
{"reaction": "N#CCOC(=O)COS(=O)(=O)O + O = N#CCOC(=O)CO + O=S(=O)(O)O", "type": "hydrolysis of the sulfonate or sulfate", "reaction_enthalpy_kcal_per_mol": 4.1, "delta_g_kcal_per_mol": 1.3}
{"reaction": "N#CCOC(=O)COS(=O)(=O)O + O = N#CCO + O=C(O)COS(=O)(=O)O", "type": "hydrolysis of the C(=O)-O bond", "reaction_enthalpy_kcal_per_mol": 0.9, "delta_g_kcal_per_mol": -0.8}
{"reaction": "N#CCOC(=O)COS(=O)(=O)O + ClCl = N#CC(Cl)OC(=O)COS(=O)(=O)O + Cl", "type": "chlorination of a saturated carbon", "reaction_enthalpy_kcal_per_mol": -22.7, "delta_g_kcal_per_mol": -22.1}
{"reaction": "N#CCOC(=O)COS(=O)(=O)O + O = NC(=O)COC(=O)COS(=O)(=O)O", "type": "addition of water to the C≡N bond", "reaction_enthalpy_kcal_per_mol": -25.4, "delta_g_kcal_per_mol": -13.7}
{"reaction": "N#CCOC(=O)COS(=O)(=O)O + C = CC(=O)OCC#N + COS(=O)(=O)O", "type": "exchange of groups with methane", "reaction_enthalpy_kcal_per_mol": 2.5, "delta_g_kcal_per_mol": -1.9}
{"reaction": "N#CCOC(=O)C[N+](=O)[O-] + ClCl = N#CC(Cl)OC(=O)C[N+](=O)[O-] + Cl", "type": "chlorination of a saturated carbon", "reaction_enthalpy_kcal_per_mol": -23.3, "delta_g_kcal_per_mol": -22.7}
{"reaction": "N#CCOC(=O)C[N+](=O)[O-] + C = CC[N+](=O)[O-] + N#CCOC=O", "type": "exchange of groups with methane", "reaction_enthalpy_kcal_per_mol": 1.6, "delta_g_kcal_per_mol": -0.6}
{"reaction": "N#CCOC(=O)C[N+](=O)[O-] + ClCl = N#CCOC(=O)C(Cl)[N+](=O)[O-] + Cl", "type": "chlorination of a saturated carbon", "reaction_enthalpy_kcal_per_mol": -20.5, "delta_g_kcal_per_mol": -19.7}
{"reaction": "N#CCOC(=O)C[N+](=O)[O-] + O = N#CCO + O=C(O)C[N+](=O)[O-]", "type": "hydrolysis of the C(=O)-O bond", "reaction_enthalpy_kcal_per_mol": 1.3, "delta_g_kcal_per_mol": -0.4}
{"reaction": "N#CCOC(=O)C[N+](=O)[O-] + 3 [H][H] = N#CCOC(=O)CN + 2 O", "type": "reduction of the nitro group with hydrogen", "reaction_enthalpy_kcal_per_mol": -111.1, "delta_g_kcal_per_mol": -108.1}
{"reaction": "N#CCOC(=O)C[N+](=O)[O-] + C = CC(=O)OCC#N + C[N+](=O)[O-]", "type": "exchange of groups with methane", "reaction_enthalpy_kcal_per_mol": -4.4, "delta_g_kcal_per_mol": -7.6}
{"reaction": "N#CCOC(=O)C[N+](=O)[O-] + O = NC(=O)COC(=O)C[N+](=O)[O-]", "type": "addition of water to the C≡N bond", "reaction_enthalpy_kcal_per_mol": -24.8, "delta_g_kcal_per_mol": -13.0}
{"reaction": "N#Cc1ccc(CC(=O)OCC(F)F)cc1 + C = CCc1ccc(C#N)cc1 + O=COCC(F)F", "type": "exchange of groups with methane", "reaction_enthalpy_kcal_per_mol": 8.3, "delta_g_kcal_per_mol": 5.2}
{"reaction": "N#Cc1ccc(CC(=O)OCC(F)F)cc1 + O[N+](=O)[O-] = N#Cc1ccc(CC(=O)OCC(F)F)cc1[N+](=O)[O-] + O", "type": "nitration of the aromatic ring with nitric acid", "reaction_enthalpy_kcal_per_mol": -22.9, "delta_g_kcal_per_mol": -21.0}
{"reaction": "N#Cc1ccc(CC(=O)OCC(F)F)cc1 + ClCl = N#Cc1ccc(C(Cl)C(=O)OCC(F)F)cc1 + Cl", "type": "chlorination of a saturated carbon", "reaction_enthalpy_kcal_per_mol": -24.2, "delta_g_kcal_per_mol": -23.5}
{"reaction": "N#Cc1ccc(CC(=O)OCC(F)F)cc1 + O = N#Cc1ccc(CC(=O)O)cc1 + OCC(F)F", "type": "hydrolysis of the C(=O)-O bond", "reaction_enthalpy_kcal_per_mol": 2.4, "delta_g_kcal_per_mol": 0.2}
{"reaction": "N#Cc1ccc(CC(=O)OCC(F)F)cc1 + ClCl = N#Cc1ccc(CC(=O)OCC(F)F)c(Cl)c1 + Cl", "type": "chlorination of the aromatic ring", "reaction_enthalpy_kcal_per_mol": -29.0, "delta_g_kcal_per_mol": -27.9}
{"reaction": "N#Cc1ccc(CC(=O)OCC(F)F)cc1 + O = NC(=O)c1ccc(CC(=O)OCC(F)F)cc1", "type": "addition of water to the C≡N bond", "reaction_enthalpy_kcal_per_mol": -17.6, "delta_g_kcal_per_mol": -6.2}
{"reaction": "N#Cc1ccc(CC(=O)OCC(F)F)cc1 + C = CC(F)F + COC(=O)Cc1ccc(C#N)cc1", "type": "exchange of groups with methane", "reaction_enthalpy_kcal_per_mol": 0.7, "delta_g_kcal_per_mol": -2.1}
{"reaction": "N#Cc1ccc(CC(=O)OCC(F)F)cc1 + ClCl = N#Cc1ccc(CC(=O)OC(Cl)C(F)F)cc1 + Cl", "type": "chlorination of a saturated carbon", "reaction_enthalpy_kcal_per_mol": -26.8, "delta_g_kcal_per_mol": -26.0}
{"reaction": "NC(=O)CC(=O)OCC(=O)O + C = CC(=O)O + COC(=O)CC(N)=O", "type": "exchange of groups with methane", "reaction_enthalpy_kcal_per_mol": 1.1, "delta_g_kcal_per_mol": -2.0}
{"reaction": "NC(=O)CC(=O)OCC(=O)O = COC(=O)CC(N)=O + O=C=O", "type": "loss of carbon dioxide", "reaction_enthalpy_kcal_per_mol": -8.0, "delta_g_kcal_per_mol": -19.1}
{"reaction": "NC(=O)CC(=O)OCC(=O)O + O = N + O=C(O)COC(=O)CC(=O)O", "type": "hydrolysis of the C(=O)-N bond", "reaction_enthalpy_kcal_per_mol": 3.8, "delta_g_kcal_per_mol": 4.1}
{"reaction": "NC(=O)CC(=O)OCC(=O)O + ClCl = NC(=O)CC(=O)OC(Cl)C(=O)O + Cl", "type": "chlorination of a saturated carbon", "reaction_enthalpy_kcal_per_mol": -24.3, "delta_g_kcal_per_mol": -23.4}
{"reaction": "NC(=O)CC(=O)OCC(=O)O + C = CC(=O)OCC(=O)O + CC(N)=O", "type": "exchange of groups with methane", "reaction_enthalpy_kcal_per_mol": 2.4, "delta_g_kcal_per_mol": -2.0}
{"reaction": "NC(=O)CC(=O)OCC(=O)O + O = NC(=O)CC(=O)O + O=C(O)CO", "type": "hydrolysis of the C(=O)-O bond", "reaction_enthalpy_kcal_per_mol": 1.6, "delta_g_kcal_per_mol": -0.5}
{"reaction": "NC(=O)CC(=O)OCC(=O)O + CN = CNC(=O)COC(=O)CC(N)=O + O", "type": "condensation of the acid with methylamine", "reaction_enthalpy_kcal_per_mol": -9.5, "delta_g_kcal_per_mol": -8.9}
{"reaction": "NC(=O)CC(=O)OCC(=O)O + CO = COC(=O)COC(=O)CC(N)=O + O", "type": "esterification with methanol", "reaction_enthalpy_kcal_per_mol": -6.3, "delta_g_kcal_per_mol": -4.8}
{"reaction": "NC(=O)CC(=O)OCC1CC1 + ClCl = NC(=O)CC(=O)OC(Cl)C1CC1 + Cl", "type": "chlorination of a saturated carbon", "reaction_enthalpy_kcal_per_mol": -30.1, "delta_g_kcal_per_mol": -29.5}
{"reaction": "NC(=O)CC(=O)OCC1CC1 + C = CC(=O)OCC1CC1 + CC(N)=O", "type": "exchange of groups with methane", "reaction_enthalpy_kcal_per_mol": 2.8, "delta_g_kcal_per_mol": -1.5}
{"reaction": "NC(=O)CC(=O)OCC1CC1 + O = N + O=C(O)CC(=O)OCC1CC1", "type": "hydrolysis of the C(=O)-N bond", "reaction_enthalpy_kcal_per_mol": 3.3, "delta_g_kcal_per_mol": 3.4}
{"reaction": "NC(=O)CC(=O)OCC1CC1 + ClCl = NC(=O)C(Cl)C(=O)OCC1CC1 + Cl", "type": "chlorination of a saturated carbon", "reaction_enthalpy_kcal_per_mol": -22.2, "delta_g_kcal_per_mol": -21.6}
{"reaction": "NC(=O)CC(=O)OCC1CC1 + O = NC(=O)CC(=O)O + OCC1CC1", "type": "hydrolysis of the C(=O)-O bond", "reaction_enthalpy_kcal_per_mol": 4.7, "delta_g_kcal_per_mol": 2.8}
{"reaction": "NC(=O)CC(=O)OCC1CC1 + [H][H] = CC(C)COC(=O)CC(N)=O", "type": "opening of the three-membered ring with hydrogen", "reaction_enthalpy_kcal_per_mol": -38.0, "delta_g_kcal_per_mol": -30.3}
{"reaction": "NC(=O)CC(=O)OCC1CC1 + [H][H] = CCCCOC(=O)CC(N)=O", "type": "opening of the three-membered ring with hydrogen", "reaction_enthalpy_kcal_per_mol": -36.3, "delta_g_kcal_per_mol": -28.9}
{"reaction": "NC(=O)CC(=O)OCC1CC1 + C = CCC(N)=O + O=COCC1CC1", "type": "exchange of groups with methane", "reaction_enthalpy_kcal_per_mol": 9.9, "delta_g_kcal_per_mol": 6.5}
{"reaction": "NC(=O)CC(=O)OCC=O + C = CCC(=O)OCC=O + NC=O", "type": "exchange of groups with methane", "reaction_enthalpy_kcal_per_mol": 8.6, "delta_g_kcal_per_mol": 5.4}
{"reaction": "NC(=O)CC(=O)OCC=O + C#N = N#CC(O)COC(=O)CC(N)=O", "type": "addition of hydrogen cyanide to the carbonyl group", "reaction_enthalpy_kcal_per_mol": -15.5, "delta_g_kcal_per_mol": -4.3}
{"reaction": "NC(=O)CC(=O)OCC=O + O = N + O=CCOC(=O)CC(=O)O", "type": "hydrolysis of the C(=O)-N bond", "reaction_enthalpy_kcal_per_mol": 4.3, "delta_g_kcal_per_mol": 4.3}
{"reaction": "NC(=O)CC(=O)OCC=O + ClCl = NC(=O)C(Cl)C(=O)OCC=O + Cl", "type": "chlorination of a saturated carbon", "reaction_enthalpy_kcal_per_mol": -21.1, "delta_g_kcal_per_mol": -20.2}
{"reaction": "NC(=O)CC(=O)OCC=O + CO = COC(O)COC(=O)CC(N)=O", "type": "addition of methanol to the carbonyl group", "reaction_enthalpy_kcal_per_mol": -12.5, "delta_g_kcal_per_mol": 0.1}
{"reaction": "NC(=O)CC(=O)OCC=O + CN = CN=CCOC(=O)CC(N)=O + O", "type": "imine formation with methylamine", "reaction_enthalpy_kcal_per_mol": -0.7, "delta_g_kcal_per_mol": -0.1}
{"reaction": "NC(=O)CC(=O)OCC=O + [H][H] = NC(=O)CC(=O)OCCO", "type": "hydrogenation of the C=O bond", "reaction_enthalpy_kcal_per_mol": -19.8, "delta_g_kcal_per_mol": -10.5}
{"reaction": "NC(=O)CC(=O)OCC=O + NO = NC(=O)CC(=O)OCC=NO + O", "type": "oxime formation", "reaction_enthalpy_kcal_per_mol": -12.4, "delta_g_kcal_per_mol": -11.7}